Computed geometry (isolated molecules, Å, at the energy minimum)

27
C9H17N
N -0.43 1.67 -0.87
H 1.14 2.90 -0.08
H -1.00 -0.70 -2.00
C -1.44 2.13 0.08
H 1.32 2.37 -1.77
C 0.59 2.69 -1.02
C 0.81 -2.30 0.41
H -1.81 -0.57 -0.46
C 0.61 0.18 0.90
H -1.02 2.38 1.06
H -0.24 0.10 1.57
C -0.34 -2.14 -0.55
H -0.38 -2.87 -1.34
C 0.13 0.36 -0.55
H -0.81 -3.72 0.95
H -2.21 1.37 0.21
H -1.92 3.02 -0.32
C -0.84 -0.75 -0.93
H 1.01 0.26 -1.19
H 0.14 3.61 -1.36
H 1.48 -3.13 0.22
H 2.41 -0.89 0.44
H 1.77 -1.26 2.03
C 1.48 -1.07 0.99
H -1.09 -2.02 1.53
C -0.58 -2.68 0.84
H 1.19 1.04 1.22
SMILES: CN(C)[C@H]1CC[C@H]2C[C@H]2C1

27
C9H17N
C -0.38 1.10 -0.73
C 1.90 -0.06 -2.05
H 0.37 1.89 -0.83
H 3.51 -1.27 -0.56
C 2.50 -1.33 -0.15
C 0.13 -0.52 1.26
H 1.42 0.83 -2.42
H -0.84 0.94 -1.71
C -2.89 1.45 0.51
H -3.23 2.02 1.36
H -1.44 -0.07 2.72
H -0.92 1.83 1.22
H 0.60 -1.47 1.50
H -2.27 -0.47 -0.19
H -1.69 -1.59 1.88
C -1.39 1.41 0.33
H -3.55 1.47 -0.35
N 1.75 -0.17 -0.60
H -0.14 -1.07 -0.80
C -1.36 -0.56 1.75
H 1.47 -0.93 -2.57
C -2.14 0.16 0.69
H 2.96 -0.01 -2.29
H 2.05 -2.28 -0.48
H 0.68 0.25 1.82
C 0.33 -0.22 -0.25
H 2.58 -1.34 0.94
SMILES: CN(C)[C@H]1CC[C@H]2C[C@@H]2C1

27
C9H17N
H 1.00 1.08 2.12
H -0.43 -1.79 -0.88
H -1.14 1.84 1.34
H 2.55 0.89 1.31
C 0.35 -1.07 -1.14
C -0.17 0.38 -0.81
H -2.25 -1.10 -1.40
H 0.53 2.25 0.06
H 3.05 -2.17 1.06
C 0.91 1.24 -0.09
H -2.81 1.41 1.02
C -2.50 -0.15 -0.93
C 1.49 0.65 1.24
H 0.56 -1.17 -2.20
C 1.98 -2.11 0.90
H 1.44 -3.01 1.17
H 2.43 -0.74 -0.66
H -0.37 0.91 -1.75
H -3.42 -0.29 -0.36
H -1.92 2.36 -0.17
C 1.23 -0.83 1.12
C -1.83 1.54 0.56
H 0.19 -1.04 1.33
C 1.56 -1.27 -0.28
H 1.72 1.33 -0.80
H -2.70 0.58 -1.73
N -1.43 0.29 -0.05
SMILES: CN(C)[C@H]1CC[C@@H]2C[C@H]2C1

40
C15H18N5OP
H -1.61 -0.26 0.11
O -4.87 1.74 0.04
H -3.16 5.41 1.93
N -1.09 -2.53 -3.70
H 1.98 0.79 -0.23
H 1.03 0.25 2.91
C -3.48 3.51 0.73
H -0.20 1.08 -1.43
C -1.98 -0.90 -1.87
H 3.90 -0.23 2.30
C -3.56 0.63 -1.19
P 3.01 -1.65 0.55
H -1.41 -2.74 0.13
N -4.80 0.61 -0.77
C -1.06 -0.76 -0.69
H 0.09 1.83 3.13
H 0.70 -0.37 -1.87
H 3.87 0.66 0.77
H 4.47 -1.72 -1.38
H -0.06 2.10 0.73
N -2.81 1.69 -0.75
C 4.06 -0.31 1.23
C 0.53 1.10 2.47
N -3.10 -0.33 -2.09
N 1.46 -0.98 0.72
C -1.52 -1.81 -2.91
C -3.31 4.52 1.37
H 2.80 -2.08 -1.84
C -0.56 -2.11 -0.17
H 3.31 -0.39 -1.57
H -0.25 -1.44 1.84
C -3.67 2.32 -0.01
C 0.35 -1.87 1.03
C 3.42 -1.42 -1.23
C 1.07 0.30 0.14
C 0.45 1.24 1.15
H 5.11 -0.58 1.06
H -0.01 -2.63 -0.95
H 0.76 -2.81 1.39
C 0.14 0.11 -1.07
SMILES: C#Cc1nc(/N=C(/C#N)[C@H]2CCN(P(C)C)[C@H](C=C)C2)no1

40
C15H18N5OP
C 7.75 -2.29 3.13
C -0.74 1.50 -1.32
H 1.42 0.24 -2.70
H 0.28 1.73 0.53
C 0.51 0.40 -3.26
H -4.55 0.83 0.73
N 1.29 0.61 3.25
C 6.59 -2.21 2.81
H 1.36 1.39 -0.81
H -4.60 -0.06 -1.72
H -1.18 -0.19 1.50
C -4.37 1.87 0.43
C -1.00 -0.72 0.57
O 4.32 -2.60 3.33
H 0.51 0.09 -4.29
H -3.85 2.39 1.24
N 3.07 -2.38 2.75
P -3.39 2.02 -1.11
C -0.58 0.97 -2.73
H -3.94 0.78 -3.14
H 8.77 -2.36 3.40
H -1.45 1.10 -3.35
H -0.78 2.59 -1.40
C 5.22 -2.11 2.46
H 0.57 -0.96 -0.88
C -2.09 -0.34 -0.43
C -4.42 0.92 -2.17
C 1.46 -0.67 0.98
H -5.38 1.40 -2.33
C 1.38 0.00 2.27
N 2.41 -1.47 0.67
C 0.37 -0.35 0.00
C 3.37 -1.80 1.62
C 0.40 1.13 -0.37
N -2.01 1.09 -0.73
H -1.05 -1.80 0.77
H -1.98 -0.94 -1.34
H -5.33 2.35 0.27
N 4.71 -1.61 1.38
H -3.07 -0.56 -0.01
SMILES: C#Cc1nc(/N=C(\C#N)[C@H]2CCN(P(C)C)[C@H](C=C)C2)no1